Proton affinities (computed, isolated molecules, 298.15 K, machine-learned potential, ±0.5 kcal/mol)

CC(=O)C1C=CCCC1:

ion formed	atom	proton affinity (kcal/mol)
CC(=[OH+])C1C=CCCC1	O	205.8

CC(=O)C1CC=CCC1:

ion formed	atom	proton affinity (kcal/mol)
CC(=[OH+])C1CC=CCC1	O	206.7